Conformers of CC(=O)/C(=C\C1COC1)c1ccc2nccc(C)c2c1 (calculated, isolated molecules, atoms numbered as in the SMILES, hydrogens last, from a machine-learned potential, ±0.1 kcal/mol)

conformer	shape	relative energy (kcal/mol)
1	C1-C2-C4-C5 -153°; C4-C5-C6-C7 179°; C2-C4-C10-C11 56°	0.00
2	C1-C2-C4-C5 -147°; C4-C5-C6-C7 -90°; C2-C4-C10-C11 -132°	0.17
3	C1-C2-C4-C5 163°; C4-C5-C6-C7 -157°; C2-C4-C10-C11 -62°	0.35
4	C1-C2-C4-C5 143°; C4-C5-C6-C7 -145°; C2-C4-C10-C11 136°	0.53